Computed vibrations (isolated molecules, harmonic)

CC(C)C/C=C\C(C)(C)C, C10H20

Harmonic vibrations (cm^-1): 36, 56, 92, 149, 196, 212, 228, 244, 259, 272, 289, 300, 358, 360, 386, 390, 413, 448, 532, 642, 723, 752, 847, 906, 910, 932, 948, 948, 960, 967, 980, 997, 1042, 1054, 1056, 1135, 1154, 1204, 1240, 1248, 1260, 1272, 1302, 1324, 1370, 1378, 1398, 1401, 1406, 1421, 1424, 1447, 1478, 1487, 1490, 1492, 1494, 1500, 1509, 1510, 1512, 1515, 1524, 1699, 3011, 3015, 3024, 3024, 3027, 3029, 3033, 3090, 3096, 3099, 3101, 3102, 3104, 3107, 3109, 3114, 3115, 3125, 3132, 3139
Zero-point energy: 730.2 kJ/mol
Entropy at 298.15 K (vibrations below 60 cm^-1 counted as 60): 459.1 J/(mol K)
Rotational constants (GHz): 2.461, 0.622, 0.608

CC(C)C/C=C/C(F)(F)F, C7H11F3

Harmonic vibrations (cm^-1): 30, 57, 78, 108, 188, 227, 251, 265, 286, 374, 394, 406, 435, 496, 562, 588, 689, 804, 847, 873, 917, 934, 963, 980, 1002, 1062, 1126, 1151, 1172, 1201, 1204, 1257, 1296, 1313, 1336, 1361, 1373, 1391, 1409, 1425, 1483, 1494, 1501, 1512, 1516, 1738, 3016, 3022, 3028, 3031, 3070, 3100, 3105, 3113, 3119, 3164, 3192
Zero-point energy: 448.8 kJ/mol
Entropy at 298.15 K (vibrations below 60 cm^-1 counted as 60): 435.3 J/(mol K)
Rotational constants (GHz): 3.109, 0.511, 0.489